# Bonds broken and formed, calculated (gas phase, 298.15 K, bond dissociation enthalpies in kJ/mol, machine-learned potential, ±2 kJ/mol)

CC(CS)S(C)(=O)=O + S → SCS + CCS(C)(=O)=O
Broken: C-C in CC(CS)S(C)(=O)=O 347.5, S-H in S 380.5
Formed: C-S in SCS 282.0, C-H in CCS(C)(=O)=O 420.3
ΔH = 728.0 - 702.3 = 25.7 kJ/mol